Bonds broken and formed (computed, gas phase, 298.15 K, bond dissociation enthalpies in kJ/mol, from a machine-learned potential, ±2 kJ/mol)

O=C(CCc1ccccc1)OP(=O)(O)O + C (methane) → CP(=O)(O)O (methylphosphonic acid) + O=C(O)CCc1ccccc1
Broken: P-O in O=C(CCc1ccccc1)OP(=O)(O)O 471.5, C-H in C (methane) 438.0
Formed: P-C in CP(=O)(O)O (methylphosphonic acid) 394.8, O-H in O=C(O)CCc1ccccc1 459.2
ΔH = 909.5 - 854.0 = 55.5 kJ/mol

CC(C)c1coc(C(N)=O)n1 + O (water) → CC(C)c1coc(C(=O)O)n1 + N (ammonia)
Broken: C-N in CC(C)c1coc(C(N)=O)n1 432.8, O-H in O (water) 496.4
Formed: C-O in CC(C)c1coc(C(=O)O)n1 459.9, N-H in N (ammonia) 448.6
ΔH = 929.2 - 908.5 = 20.7 kJ/mol